# Computed vibrations (gas phase, harmonic)

## CC[C@H]1C[C@@H]2[C@H](CN)CN[C@H]2CCN1, C11H23N3

Frequencies (harmonic, cm-1): 57, 75, 117, 138, 151, 171, 204, 222, 242, 271, 293, 324, 339, 355, 381, 402, 427, 457, 485, 523, 571, 618, 708, 751, 778, 791, 821, 845, 856, 875, 890, 923, 945, 958, 983, 995, 1018, 1050, 1053, 1060, 1072, 1093, 1113, 1125, 1146, 1152, 1160, 1179, 1191, 1194, 1227, 1241, 1245, 1269, 1278, 1296, 1310, 1325, 1331, 1340, 1347, 1359, 1372, 1382, 1384, 1398, 1403, 1406, 1413, 1418, 1440, 1457, 1479, 1487, 1494, 1494, 1500, 1508, 1516, 1523, 1532, 1656, 2968, 2980, 2991, 2997, 3004, 3015, 3022, 3029, 3031, 3035, 3045, 3047, 3055, 3057, 3076, 3080, 3094, 3107, 3118, 3480, 3526, 3546, 3584
Zero-point energy: 9.377 eV
Entropy at 298.15 K (vibrations below 60 cm^-1 counted as 60): 482.4 J/(mol K)
Rotational constants (GHz): 0.943, 0.539, 0.392

## NC(=O)CC(=O)/C=C(/O)Br, C5H6BrNO3

Frequencies (harmonic, cm-1): 16, 30, 62, 107, 167, 223, 272, 354, 359, 381, 410, 466, 519, 544, 563, 608, 628, 700, 783, 828, 897, 956, 968, 1086, 1148, 1192, 1216, 1256, 1341, 1377, 1407, 1453, 1615, 1654, 1734, 1769, 3047, 3144, 3199, 3547, 3703, 3806
Zero-point energy: 3.071 eV
Entropy at 298.15 K (vibrations below 60 cm^-1 counted as 60): 438.2 J/(mol K)
Rotational constants (GHz): 2.266, 0.399, 0.348

## NC(=O)CC(=O)/C=C(\O)Br, C5H6BrNO3

Frequencies (harmonic, cm-1): 23, 44, 102, 142, 170, 211, 311, 357, 367, 398, 405, 525, 562, 587, 636, 693, 728, 784, 858, 897, 953, 974, 982, 1115, 1142, 1168, 1222, 1320, 1365, 1371, 1455, 1472, 1597, 1635, 1658, 1775, 2918, 3062, 3158, 3257, 3575, 3721
Zero-point energy: 3.081 eV
Entropy at 298.15 K (vibrations below 60 cm^-1 counted as 60): 427.5 J/(mol K)
Rotational constants (GHz): 2.620, 0.337, 0.311

## N#C/C=N/N, C2H3N3

Frequencies (harmonic, cm-1): 189, 190, 437, 461, 507, 567, 615, 886, 1036, 1171, 1260, 1409, 1632, 1674, 2281, 3107, 3496, 3670
Zero-point energy: 1.524 eV
Entropy at 298.15 K (vibrations below 60 cm^-1 counted as 60): 297.4 J/(mol K)
Rotational constants (GHz): 51.578, 2.489, 2.380

## C=CCC(=O)/C=C(\O)C(F)(F)F, C7H7F3O2

Frequencies (harmonic, cm-1): 19, 37, 64, 100, 121, 155, 225, 284, 300, 317, 382, 399, 437, 524, 558, 592, 628, 697, 732, 768, 825, 879, 908, 913, 936, 949, 976, 1022, 1100, 1127, 1197, 1212, 1237, 1266, 1302, 1326, 1332, 1420, 1457, 1469, 1474, 1668, 1692, 1716, 3048, 3115, 3146, 3162, 3242, 3244, 3250
Zero-point energy: 3.654 eV
Entropy at 298.15 K (vibrations below 60 cm^-1 counted as 60): 453.6 J/(mol K)
Rotational constants (GHz): 1.565, 0.504, 0.420

## CN[C@]1(/C=N/O)Oc2[nH]nnc2[C@H]1P(C)C, C8H14N5O2P

Frequencies (harmonic, cm-1): 26, 58, 68, 89, 102, 134, 150, 170, 190, 200, 210, 216, 235, 253, 283, 294, 311, 326, 361, 416, 423, 426, 508, 532, 599, 615, 679, 690, 705, 712, 729, 741, 762, 787, 830, 844, 898, 902, 929, 950, 959, 973, 995, 1020, 1072, 1125, 1153, 1186, 1198, 1228, 1241, 1256, 1294, 1320, 1335, 1353, 1368, 1410, 1446, 1464, 1466, 1469, 1475, 1481, 1500, 1517, 1545, 1566, 1652, 1702, 3022, 3025, 3027, 3033, 3107, 3112, 3112, 3129, 3134, 3141, 3158, 3571, 3684, 3838
Zero-point energy: 6.398 eV
Entropy at 298.15 K (vibrations below 60 cm^-1 counted as 60): 547.4 J/(mol K)
Rotational constants (GHz): 0.569, 0.429, 0.337